Effects of one substituent (calculated, isolated molecules, 298.15 K, ±0.02 eV)

Bond dissociation enthalpy:

substituent: molecule | product | bond dissociation enthalpy (eV)
- cyano: CS(=O)(=O)COC(=O)NCC#N | CS(=O)(=O)CO[C]=O + N#CC[NH] | 4.474
- fluoro: CS(=O)(=O)COC(=O)NCF | CS(=O)(=O)CO[C]=O + [NH]CF | 4.481
- mercapto: CS(=O)(=O)COC(=O)NCS | CS(=O)(=O)CO[C]=O + [NH]CS | 4.488
- nitro: CS(=O)(=O)COC(=O)NC[N+](=O)[O-] | CS(=O)(=O)CO[C]=O + [NH]C[N+](=O)[O-] | 4.491
- chloro: CS(=O)(=O)COC(=O)NCCl | CS(=O)(=O)CO[C]=O + [NH]CCl | 4.494
- ethynyl: C#CCNC(=O)OCS(C)(=O)=O | C#CC[NH] + CS(=O)(=O)CO[C]=O | 4.503
- bromo: CS(=O)(=O)COC(=O)NCBr | CS(=O)(=O)CO[C]=O + [NH]CBr | 4.510
- H: CNC(=O)OCS(C)(=O)=O | C[NH] + CS(=O)(=O)CO[C]=O | 4.520
- isopropyl: CC(C)CNC(=O)OCS(C)(=O)=O | CC(C)C[NH] + CS(=O)(=O)CO[C]=O | 4.529
- trifluoromethyl: CS(=O)(=O)COC(=O)NCC(F)(F)F | CS(=O)(=O)CO[C]=O + [NH]CC(F)(F)F | 4.529
- carbamoyl: CS(=O)(=O)COC(=O)NCC(N)=O | CS(=O)(=O)CO[C]=O + [NH]CC(N)=O | 4.532
- aminomethyl: CS(=O)(=O)COC(=O)NCCN | CS(=O)(=O)CO[C]=O + [NH]CCN | 4.535
- vinyl: C=CCNC(=O)OCS(C)(=O)=O | C=CC[NH] + CS(=O)(=O)CO[C]=O | 4.535
- formyl: CS(=O)(=O)COC(=O)NCC=O | CS(=O)(=O)CO[C]=O + [NH]CC=O | 4.535
- methyl: CCNC(=O)OCS(C)(=O)=O | CC[NH] + CS(=O)(=O)CO[C]=O | 4.536
- carboxy: CS(=O)(=O)COC(=O)NCC(=O)O | CS(=O)(=O)CO[C]=O + [NH]CC(=O)O | 4.538
- ethyl: CCCNC(=O)OCS(C)(=O)=O | CCC[NH] + CS(=O)(=O)CO[C]=O | 4.540
- amino: CS(=O)(=O)COC(=O)NCN | CS(=O)(=O)CO[C]=O + [NH]CN | 4.543
- methoxy: COCNC(=O)OCS(C)(=O)=O | COC[NH] + CS(=O)(=O)CO[C]=O | 4.550
- tert-butyl: CC(C)(C)CNC(=O)OCS(C)(=O)=O | CC(C)(C)C[NH] + CS(=O)(=O)CO[C]=O | 4.555
- cyclopropyl: CS(=O)(=O)COC(=O)NCC1CC1 | CS(=O)(=O)CO[C]=O + [NH]CC1CC1 | 4.556
- acetyl: CC(=O)CNC(=O)OCS(C)(=O)=O | CC(=O)C[NH] + CS(=O)(=O)CO[C]=O | 4.559
- methylthio: CSCNC(=O)OCS(C)(=O)=O | CSC[NH] + CS(=O)(=O)CO[C]=O | 4.563
- phenyl: CS(=O)(=O)COC(=O)NCc1ccccc1 | CS(=O)(=O)CO[C]=O + [NH]Cc1ccccc1 | 4.567
- hydroxymethyl: CS(=O)(=O)COC(=O)NCCO | CS(=O)(=O)CO[C]=O + [NH]CCO | 4.569
- dimethylamino: CN(C)CNC(=O)OCS(C)(=O)=O | CN(C)C[NH] + CS(=O)(=O)CO[C]=O | 4.570
- methoxycarbonyl: COC(=O)CNC(=O)OCS(C)(=O)=O | COC(=O)C[NH] + CS(=O)(=O)CO[C]=O | 4.578
- hydroxy: CS(=O)(=O)COC(=O)NCO | CS(=O)(=O)CO[C]=O + [NH]CO | 4.587
- methylsulfonyl: CS(=O)(=O)CNC(=O)OCS(C)(=O)=O | CS(=O)(=O)C[NH] + CS(=O)(=O)CO[C]=O | 4.599
- benzyl: CS(=O)(=O)COC(=O)NCCc1ccccc1 | CS(=O)(=O)CO[C]=O + [NH]CCc1ccccc1 | 4.600
- acetoxy: CC(=O)OCNC(=O)OCS(C)(=O)=O | CC(=O)OC[NH] + CS(=O)(=O)CO[C]=O | 4.608

substituent: molecule | product | bond dissociation enthalpy (eV)
- isopropyl: CC(C)c1cccc(S(=O)(=O)NCBr)c1 | CC(C)c1cccc(S(=O)(=O)[N]CBr)c1 + [H] | 4.449
- acetamido: CC(=O)Nc1cccc(S(=O)(=O)NCBr)c1 | CC(=O)Nc1cccc(S(=O)(=O)[N]CBr)c1 + [H] | 4.551
- dimethylamino: CN(C)c1cccc(S(=O)(=O)NCBr)c1 | CN(C)c1cccc(S(=O)(=O)[N]CBr)c1 + [H] | 4.555
- H: O=S(=O)(NCBr)c1ccccc1 | O=S(=O)([N]CBr)c1ccccc1 + [H] | 4.559
- hydroxymethyl: O=S(=O)(NCBr)c1cccc(CO)c1 | O=S(=O)([N]CBr)c1cccc(CO)c1 + [H] | 4.559
- methoxy: COc1cccc(S(=O)(=O)NCBr)c1 | COc1cccc(S(=O)(=O)[N]CBr)c1 + [H] | 4.562
- formyl: O=Cc1cccc(S(=O)(=O)NCBr)c1 | O=Cc1cccc(S(=O)(=O)[N]CBr)c1 + [H] | 4.562
- cyclopropyl: O=S(=O)(NCBr)c1cccc(C2CC2)c1 | O=S(=O)([N]CBr)c1cccc(C2CC2)c1 + [H] | 4.563
- carbamoyl: NC(=O)c1cccc(S(=O)(=O)NCBr)c1 | NC(=O)c1cccc(S(=O)(=O)[N]CBr)c1 + [H] | 4.563
- tert-butyl: CC(C)(C)c1cccc(S(=O)(=O)NCBr)c1 | CC(C)(C)c1cccc(S(=O)(=O)[N]CBr)c1 + [H] | 4.563
- methylthio: CSc1cccc(S(=O)(=O)NCBr)c1 | CSc1cccc(S(=O)(=O)[N]CBr)c1 + [H] | 4.566
- methoxycarbonyl: COC(=O)c1cccc(S(=O)(=O)NCBr)c1 | COC(=O)c1cccc(S(=O)(=O)[N]CBr)c1 + [H] | 4.566
- mercapto: O=S(=O)(NCBr)c1cccc(S)c1 | O=S(=O)([N]CBr)c1cccc(S)c1 + [H] | 4.567
- methylsulfonyl: CS(=O)(=O)c1cccc(S(=O)(=O)NCBr)c1 | CS(=O)(=O)c1cccc(S(=O)(=O)[N]CBr)c1 + [H] | 4.568
- carboxy: O=C(O)c1cccc(S(=O)(=O)NCBr)c1 | O=C(O)c1cccc(S(=O)(=O)[N]CBr)c1 + [H] | 4.569
- aminomethyl: NCc1cccc(S(=O)(=O)NCBr)c1 | NCc1cccc(S(=O)(=O)[N]CBr)c1 + [H] | 4.570
- fluoro: O=S(=O)(NCBr)c1cccc(F)c1 | O=S(=O)([N]CBr)c1cccc(F)c1 + [H] | 4.571
- amino: Nc1cccc(S(=O)(=O)NCBr)c1 | Nc1cccc(S(=O)(=O)[N]CBr)c1 + [H] | 4.571
- chloro: O=S(=O)(NCBr)c1cccc(Cl)c1 | O=S(=O)([N]CBr)c1cccc(Cl)c1 + [H] | 4.572
- methyl: Cc1cccc(S(=O)(=O)NCBr)c1 | Cc1cccc(S(=O)(=O)[N]CBr)c1 + [H] | 4.574
- phenyl: O=S(=O)(NCBr)c1cccc(-c2ccccc2)c1 | O=S(=O)([N]CBr)c1cccc(-c2ccccc2)c1 + [H] | 4.577
- acetoxy: CC(=O)Oc1cccc(S(=O)(=O)NCBr)c1 | CC(=O)Oc1cccc(S(=O)(=O)[N]CBr)c1 + [H] | 4.577
- trifluoromethyl: O=S(=O)(NCBr)c1cccc(C(F)(F)F)c1 | O=S(=O)([N]CBr)c1cccc(C(F)(F)F)c1 + [H] | 4.577
- vinyl: C=Cc1cccc(S(=O)(=O)NCBr)c1 | C=Cc1cccc(S(=O)(=O)[N]CBr)c1 + [H] | 4.577
- hydroxy: O=S(=O)(NCBr)c1cccc(O)c1 | O=S(=O)([N]CBr)c1cccc(O)c1 + [H] | 4.581
- ethynyl: C#Cc1cccc(S(=O)(=O)NCBr)c1 | C#Cc1cccc(S(=O)(=O)[N]CBr)c1 + [H] | 4.582
- ethyl: CCc1cccc(S(=O)(=O)NCBr)c1 | CCc1cccc(S(=O)(=O)[N]CBr)c1 + [H] | 4.589
- bromo: O=S(=O)(NCBr)c1cccc(Br)c1 | O=S(=O)([N]CBr)c1cccc(Br)c1 + [H] | 4.590
- acetyl: CC(=O)c1cccc(S(=O)(=O)NCBr)c1 | CC(=O)c1cccc(S(=O)(=O)[N]CBr)c1 + [H] | 4.596
- cyano: N#Cc1cccc(S(=O)(=O)NCBr)c1 | N#Cc1cccc(S(=O)(=O)[N]CBr)c1 + [H] | 4.599
- nitro: O=[N+]([O-])c1cccc(S(=O)(=O)NCBr)c1 | O=[N+]([O-])c1cccc(S(=O)(=O)[N]CBr)c1 + [H] | 4.607

Proton affinity:

substituent: molecule | product | proton affinity (eV)
- nitro: CC(C)c1cncc([N+](=O)[O-])c1 | CC(C)c1c[nH+]cc([N+](=O)[O-])c1 | 9.280
- cyano: CC(C)c1cncc(C#N)c1 | CC(C)c1c[nH+]cc(C#N)c1 | 9.299
- trifluoromethyl: CC(C)c1cncc(C(F)(F)F)c1 | CC(C)c1c[nH+]cc(C(F)(F)F)c1 | 9.472
- methylsulfonyl: CC(C)c1cncc(S(C)(=O)=O)c1 | CC(C)c1c[nH+]cc(S(C)(=O)=O)c1 | 9.495
- formyl: CC(C)c1cncc(C=O)c1 | CC(C)c1c[nH+]cc(C=O)c1 | 9.570
- fluoro: CC(C)c1cncc(F)c1 | CC(C)c1c[nH+]cc(F)c1 | 9.581
- chloro: CC(C)c1cncc(Cl)c1 | CC(C)c1c[nH+]cc(Cl)c1 | 9.610
- bromo: CC(C)c1cncc(Br)c1 | CC(C)c1c[nH+]cc(Br)c1 | 9.628
- carboxy: CC(C)c1cncc(C(=O)O)c1 | CC(C)c1c[nH+]cc(C(=O)O)c1 | 9.658
- acetyl: CC(=O)c1cncc(C(C)C)c1 | CC(=O)c1c[nH+]cc(C(C)C)c1 | 9.715
- carbamoyl: CC(C)c1cncc(C(N)=O)c1 | CC(C)c1c[nH+]cc(C(N)=O)c1 | 9.722
- ethynyl: C#Cc1cncc(C(C)C)c1 | C#Cc1c[nH+]cc(C(C)C)c1 | 9.756
- methoxycarbonyl: COC(=O)c1cncc(C(C)C)c1 | COC(=O)c1c[nH+]cc(C(C)C)c1 | 9.766
- mercapto: CC(C)c1cncc(S)c1 | CC(C)c1c[nH+]cc(S)c1 | 9.778
- hydroxy: CC(C)c1cncc(O)c1 | CC(C)c1c[nH+]cc(O)c1 | 9.842
- H: CC(C)c1cccnc1 (3-isopropylpyridine) | CC(C)c1ccc[nH+]c1 | 9.847
- acetoxy: CC(=O)Oc1cncc(C(C)C)c1 | CC(=O)Oc1c[nH+]cc(C(C)C)c1 | 9.863
- vinyl: C=Cc1cncc(C(C)C)c1 | C=Cc1c[nH+]cc(C(C)C)c1 | 9.915
- methylthio: CSc1cncc(C(C)C)c1 | CSc1c[nH+]cc(C(C)C)c1 | 9.934
- methyl: Cc1cncc(C(C)C)c1 | Cc1c[nH+]cc(C(C)C)c1 | 9.971
- methoxy: COc1cncc(C(C)C)c1 | COc1c[nH+]cc(C(C)C)c1 | 9.975
- phenyl: CC(C)c1cncc(-c2ccccc2)c1 | CC(C)c1c[nH+]cc(-c2ccccc2)c1 | 9.998
- ethyl: CCc1cncc(C(C)C)c1 | CCc1c[nH+]cc(C(C)C)c1 | 10.004
- acetamido: CC(=O)Nc1cncc(C(C)C)c1 | CC(=O)Nc1c[nH+]cc(C(C)C)c1 | 10.009
- hydroxymethyl: CC(C)c1cncc(CO)c1 | CC(C)c1c[nH+]cc(CO)c1 | 10.014
- isopropyl: CC(C)c1cncc(C(C)C)c1 | CC(C)c1c[nH+]cc(C(C)C)c1 | 10.030
- cyclopropyl: CC(C)c1cncc(C2CC2)c1 | CC(C)c1c[nH+]cc(C2CC2)c1 | 10.039
- benzyl: CC(C)c1cncc(Cc2ccccc2)c1 | CC(C)c1c[nH+]cc(Cc2ccccc2)c1 | 10.061
- amino: CC(C)c1cncc(N)c1 | CC(C)c1c[nH+]cc(N)c1 | 10.067
- aminomethyl: CC(C)c1cncc(CN)c1 | CC(C)c1c[nH+]cc(CN)c1 | 10.083
- tert-butyl: CC(C)c1cncc(C(C)(C)C)c1 | CC(C)c1c[nH+]cc(C(C)(C)C)c1 | 10.084
- dimethylamino: CC(C)c1cncc(N(C)C)c1 | CC(C)c1c[nH+]cc(N(C)C)c1 | 10.259